## Effects of one substituent, calculated (isolated molecules, 298.15 K, ±2 kJ/mol)

### Bond dissociation enthalpy

substituent: molecule | product | bond dissociation enthalpy (kJ/mol)
- carboxymethyl: CC(=O)OC(=O)CCC(=O)CC(=O)O | CC(=O)OC(=O)[CH]CC(=O)CC(=O)O + [H] | 386
- 4-cyanophenyl: CC(=O)OC(=O)CCC(=O)c1ccc(C#N)cc1 | CC(=O)OC(=O)[CH]CC(=O)c1ccc(C#N)cc1 + [H] | 399
- carboxy: CC(=O)OC(=O)CCC(=O)C(=O)O | CC(=O)OC(=O)[CH]CC(=O)C(=O)O + [H] | 401
- H: CC(=O)OC(=O)CCC=O | CC(=O)OC(=O)[CH]CC=O + [H] | 403
- difluoromethyl: CC(=O)OC(=O)CCC(=O)C(F)F | CC(=O)OC(=O)[CH]CC(=O)C(F)F + [H] | 405
- acetamido: CC(=O)NC(=O)CCC(=O)OC(C)=O | CC(=O)NC(=O)C[CH]C(=O)OC(C)=O + [H] | 406

substituent: molecule | product | bond dissociation enthalpy (kJ/mol)
- bromo: CC(C)c1cccc(S(=O)(=O)NCBr)c1 | CC(C)c1c[c]ccc1 + O=[S](=O)NCBr | 350
- amino: CC(C)c1cccc(S(=O)(=O)NCN)c1 | CC(C)c1c[c]ccc1 + NCN[S](=O)=O | 351
- isopropyl: CC(C)CNS(=O)(=O)c1cccc(C(C)C)c1 | CC(C)CN[S](=O)=O + CC(C)c1c[c]ccc1 | 355
- methyl: CCNS(=O)(=O)c1cccc(C(C)C)c1 | CCN[S](=O)=O + CC(C)c1c[c]ccc1 | 357
- methoxy: COCNS(=O)(=O)c1cccc(C(C)C)c1 | COCN[S](=O)=O + CC(C)c1c[c]ccc1 | 357
- aminomethyl: CC(C)c1cccc(S(=O)(=O)NCCN)c1 | CC(C)c1c[c]ccc1 + NCCN[S](=O)=O | 357
- dimethylamino: CC(C)c1cccc(S(=O)(=O)NCN(C)C)c1 | CC(C)c1c[c]ccc1 + CN(C)CN[S](=O)=O | 357
- H: CNS(=O)(=O)c1cccc(C(C)C)c1 | CN[S](=O)=O + CC(C)c1c[c]ccc1 | 358
- vinyl: C=CCNS(=O)(=O)c1cccc(C(C)C)c1 | C=CCN[S](=O)=O + CC(C)c1c[c]ccc1 | 358
- hydroxymethyl: CC(C)c1cccc(S(=O)(=O)NCCO)c1 | CC(C)c1c[c]ccc1 + O=[S](=O)NCCO | 358
- trifluoromethyl: CC(C)c1cccc(S(=O)(=O)NCC(F)(F)F)c1 | CC(C)c1c[c]ccc1 + O=[S](=O)NCC(F)(F)F | 358
- tert-butyl: CC(C)c1cccc(S(=O)(=O)NCC(C)(C)C)c1 | CC(C)c1c[c]ccc1 + CC(C)(C)CN[S](=O)=O | 358
- ethyl: CCCNS(=O)(=O)c1cccc(C(C)C)c1 | CCCN[S](=O)=O + CC(C)c1c[c]ccc1 | 358
- cyclopropyl: CC(C)c1cccc(S(=O)(=O)NCC2CC2)c1 | CC(C)c1c[c]ccc1 + O=[S](=O)NCC1CC1 | 359
- mercapto: CC(C)c1cccc(S(=O)(=O)NCS)c1 | CC(C)c1c[c]ccc1 + O=[S](=O)NCS | 359
- methylthio: CSCNS(=O)(=O)c1cccc(C(C)C)c1 | CSCN[S](=O)=O + CC(C)c1c[c]ccc1 | 360
- ethynyl: C#CCNS(=O)(=O)c1cccc(C(C)C)c1 | C#CCN[S](=O)=O + CC(C)c1c[c]ccc1 | 360
- carbamoyl: CC(C)c1cccc(S(=O)(=O)NCC(N)=O)c1 | CC(C)c1c[c]ccc1 + NC(=O)CN[S](=O)=O | 360
- formyl: CC(C)c1cccc(S(=O)(=O)NCC=O)c1 | CC(C)c1c[c]ccc1 + O=CCN[S](=O)=O | 361
- fluoro: CC(C)c1cccc(S(=O)(=O)NCF)c1 | CC(C)c1c[c]ccc1 + O=[S](=O)NCF | 362
- acetyl: CC(=O)CNS(=O)(=O)c1cccc(C(C)C)c1 | CC(=O)CN[S](=O)=O + CC(C)c1c[c]ccc1 | 362
- carboxy: CC(C)c1cccc(S(=O)(=O)NCC(=O)O)c1 | CC(C)c1c[c]ccc1 + O=C(O)CN[S](=O)=O | 362
- chloro: CC(C)c1cccc(S(=O)(=O)NCCl)c1 | CC(C)c1c[c]ccc1 + O=[S](=O)NCCl | 362
- methoxycarbonyl: COC(=O)CNS(=O)(=O)c1cccc(C(C)C)c1 | COC(=O)CN[S](=O)=O + CC(C)c1c[c]ccc1 | 363
- methylsulfonyl: CC(C)c1cccc(S(=O)(=O)NCS(C)(=O)=O)c1 | CC(C)c1c[c]ccc1 + CS(=O)(=O)CN[S](=O)=O | 365
- acetamido: CC(=O)NCNS(=O)(=O)c1cccc(C(C)C)c1 | CC(=O)NCN[S](=O)=O + CC(C)c1c[c]ccc1 | 365
- hydroxy: CC(C)c1cccc(S(=O)(=O)NCO)c1 | CC(C)c1c[c]ccc1 + O=[S](=O)NCO | 366
- cyano: CC(C)c1cccc(S(=O)(=O)NCC#N)c1 | CC(C)c1c[c]ccc1 + N#CCN[S](=O)=O | 367
- acetoxy: CC(=O)OCNS(=O)(=O)c1cccc(C(C)C)c1 | CC(=O)OCN[S](=O)=O + CC(C)c1c[c]ccc1 | 368
- nitro: CC(C)c1cccc(S(=O)(=O)NC[N+](=O)[O-])c1 | CC(C)c1c[c]ccc1 + O=[N+]([O-])CN[S](=O)=O | 370

### Deprotonation enthalpy

substituent: molecule | product | deprotonation enthalpy (kJ/mol)
- carbamoyl: NC(=O)CC(O)CCl | NC(=O)CC([O-])CCl | 1456
- methylsulfonyl: CS(=O)(=O)CC(O)CCl | CS(=O)(=O)CC([O-])CCl | 1468
- acetamido: CC(=O)NCC(O)CCl | CC(=O)NCC([O-])CCl | 1479
- hydroxy: OCC(O)CCl | [O-]C(CO)CCl | 1482
- acetyl: CC(=O)CC(O)CCl | CC(=O)CC([O-])CCl | 1491
- bromo: OC(CCl)CBr | [O-]C(CCl)CBr | 1494
- chloro: OC(CCl)CCl | [O-]C(CCl)CCl | 1501
- carboxy: O=C(O)CC(O)CCl | O=C(O)CC([O-])CCl | 1501
- benzyl: OC(CCl)CCc1ccccc1 | [O-]C(CCl)CCc1ccccc1 | 1505
- phenyl: OC(CCl)Cc1ccccc1 | [O-]C(CCl)Cc1ccccc1 | 1506
- acetoxy: CC(=O)OCC(O)CCl | CC(=O)OCC([O-])CCl | 1508
- dimethylamino: CN(C)CC(O)CCl | CN(C)CC([O-])CCl | 1522
- methyl: CCC(O)CCl | CCC([O-])CCl | 1530
- H: CC(O)CCl | CC([O-])CCl | 1532